Calculated bond dissociation enthalpies (gas phase, 298.15 K, from a machine-learned potential, ±0.5 kcal/mol)

CC(=O)c1csc(N)n1:

bond: radicals formed | bond dissociation enthalpy (kcal/mol)
C-C: [CH3] + Nc1nc([C]=O)cs1 | 87.7
C-C: C[C]=O + Nc1n[c]cs1 | 101.0
C-N: CC(=O)c1cs[c]n1 + [NH2] | 106.2
C-H: [CH2]C(=O)c1csc(N)n1 + [H] | 95.7
C-H: CC(=O)c1[c]sc(N)n1 + [H] | 120.2
N-H: CC(=O)c1csc([NH])n1 + [H] | 88.7

CC(=O)c1csc(O)n1:

C-C: [CH3] + O=[C]c1csc(O)n1 | 87.9
C-C: C[C]=O + Oc1n[c]cs1 | 101.2
C-O: CC(=O)c1cs[c]n1 + [OH] | 113.4
C-H: [CH2]C(=O)c1csc(O)n1 + [H] | 95.7
C-H: CC(=O)c1[c]sc(O)n1 + [H] | 120.3
O-H: CC(=O)c1csc([O])n1 + [H] | 80.9

CC(=O)c1csc([N+](=O)[O-])n1:

C-C: [CH3] + O=[C]c1csc([N+](=O)[O-])n1 | 89.5
C-C: C[C]=O + O=[N+]([O-])c1n[c]cs1 | 101.3
C-H: [CH2]C(=O)c1csc([N+](=O)[O-])n1 + [H] | 95.6
C-H: CC(=O)c1[c]sc([N+](=O)[O-])n1 + [H] | 120.1
C-N: CC(=O)c1cs[c]n1 + O=[N+][O-] | 65.1

CC(=O)c1cscn1:

C-C: [CH3] + O=[C]c1cscn1 | 88.2
C-C: C[C]=O + [c]1cscn1 | 101.0
C-H: [CH2]C(=O)c1cscn1 + [H] | 95.7
C-H: CC(=O)c1[c]scn1 + [H] | 120.3
C-H: CC(=O)c1cs[c]n1 + [H] | 111.9

CC(=O)c1nc(Br)cs1:

C-C: [CH3] + O=[C]c1nc(Br)cs1 | 89.5
C-C: C[C]=O + Brc1cs[c]n1 | 99.2
C-Br: CC(=O)c1n[c]cs1 + [Br] | 81.9
C-H: [CH2]C(=O)c1nc(Br)cs1 + [H] | 95.8
C-H: CC(=O)c1nc(Br)[c]s1 + [H] | 119.8

CC(=O)c1nc(C(C)(C)C)cs1:

C-C: [CH3] + CC(C)(C)c1csc([C]=O)n1 | 88.6
C-C: C[C]=O + CC(C)(C)c1cs[c]n1 | 98.0
C-C: CC(=O)c1n[c]cs1 + C[C](C)C | 104.3
C-C: C[C](C)c1csc(C(C)=O)n1 + [CH3] | 77.2
C-H: [CH2]C(=O)c1nc(C(C)(C)C)cs1 + [H] | 95.9
C-H: [CH2]C(C)(C)c1csc(C(C)=O)n1 + [H] | 102.8
C-H: CC(=O)c1nc(C(C)(C)C)[c]s1 + [H] | 117.7

CC(=O)c1nc(C(F)(F)F)cs1:

C-C: [CH3] + O=[C]c1nc(C(F)(F)F)cs1 | 89.9
C-C: C[C]=O + FC(F)(F)c1cs[c]n1 | 99.0
C-C: CC(=O)c1n[c]cs1 + F[C](F)F | 110.6
C-F: CC(=O)c1nc([C](F)F)cs1 + [F] | 120.8
C-H: [CH2]C(=O)c1nc(C(F)(F)F)cs1 + [H] | 95.8
C-H: CC(=O)c1nc(C(F)(F)F)[c]s1 + [H] | 119.8

CC(=O)c1nc(C(N)=O)cs1:

C-C: [CH3] + NC(=O)c1csc([C]=O)n1 | 88.8
C-C: C[C]=O + NC(=O)c1cs[c]n1 | 98.5
C-C: CC(=O)c1n[c]cs1 + N[C]=O | 105.7
C-N: CC(=O)c1nc([C]=O)cs1 + [NH2] | 103.6
C-H: [CH2]C(=O)c1nc(C(N)=O)cs1 + [H] | 96.0
N-H: CC(=O)c1nc(C([NH])=O)cs1 + [H] | 116.0
C-H: CC(=O)c1nc(C(N)=O)[c]s1 + [H] | 120.4